Calculated interaction energies of hydrogen chloride, Cl and cyclopentane, C1CCCC1, Cl···C (isolated molecules, molecules kept rigid in the shapes that they have in contact, zero with the same shapes far apart, ±0.4 kJ/mol)

distance (Å)	energy (kJ/mol)
3.45	-2.9
3.65	-7.1
3.85	-8.0
4.05	-7.5
4.25	-6.4
4.55	-4.6
4.85	-3.2
5.35	-1.7
5.85	-0.9
6.85	-0.3
7.85	-0.1
9.85	0.0